Vibrations (computed, isolated molecules, harmonic):

COc1nnc(/N=C/[C@H]2CC[C@H]3OCC[C@H]3C2)[nH]1, C12H18N4O2:

Harmonic vibrations (cm^-1): 6, 30, 52, 61, 97, 116, 136, 167, 179, 190, 241, 266, 277, 305, 330, 376, 414, 437, 461, 501, 506, 554, 585, 618, 633, 700, 710, 728, 742, 770, 806, 826, 857, 896, 912, 932, 964, 972, 999, 1015, 1028, 1034, 1043, 1066, 1072, 1084, 1109, 1117, 1137, 1148, 1167, 1175, 1190, 1214, 1217, 1228, 1236, 1247, 1271, 1297, 1318, 1330, 1340, 1346, 1366, 1374, 1381, 1392, 1400, 1404, 1408, 1454, 1470, 1482, 1494, 1494, 1503, 1510, 1512, 1520, 1527, 1548, 1630, 1690, 2991, 2996, 3010, 3033, 3034, 3052, 3062, 3064, 3068, 3069, 3074, 3095, 3110, 3114, 3124, 3144, 3181, 3675
Zero-point energy: 802.9 kJ/mol
Entropy at 298.15 K (vibrations below 60 cm^-1 counted as 60): 539.4 J/(mol K)
Rotational constants (GHz): 1.049, 0.172, 0.166

COc1nnc(/N=C/[C@H]2CC[C@@H]3OCC[C@H]3C2)[nH]1, C12H18N4O2:

Harmonic vibrations (cm^-1): 18, 34, 46, 64, 81, 115, 139, 152, 168, 185, 230, 257, 262, 294, 342, 347, 405, 422, 457, 488, 493, 516, 534, 589, 659, 682, 701, 722, 740, 795, 829, 830, 861, 876, 930, 951, 970, 985, 1000, 1016, 1020, 1034, 1051, 1071, 1073, 1104, 1115, 1124, 1140, 1157, 1166, 1189, 1190, 1214, 1214, 1236, 1237, 1261, 1271, 1284, 1300, 1312, 1328, 1346, 1364, 1374, 1384, 1387, 1404, 1417, 1430, 1454, 1470, 1488, 1494, 1497, 1503, 1505, 1510, 1520, 1535, 1550, 1630, 1692, 2929, 2985, 3007, 3027, 3040, 3042, 3043, 3056, 3063, 3071, 3082, 3090, 3092, 3099, 3118, 3144, 3183, 3677
Zero-point energy: 801.4 kJ/mol
Entropy at 298.15 K (vibrations below 60 cm^-1 counted as 60): 545.5 J/(mol K)
Rotational constants (GHz): 1.556, 0.133, 0.125

COc1nnc(/N=C\[C@H]2CC[C@H]3OCC[C@H]3C2)[nH]1, C12H18N4O2:

Harmonic vibrations (cm^-1): 21, 37, 60, 74, 87, 116, 136, 162, 177, 183, 228, 252, 290, 326, 341, 370, 405, 425, 446, 499, 512, 552, 612, 638, 697, 706, 711, 720, 747, 766, 808, 824, 872, 902, 919, 931, 932, 978, 979, 1012, 1020, 1034, 1048, 1056, 1069, 1094, 1107, 1110, 1126, 1145, 1156, 1190, 1203, 1203, 1218, 1230, 1233, 1248, 1269, 1296, 1315, 1318, 1328, 1353, 1360, 1383, 1393, 1394, 1408, 1414, 1416, 1433, 1469, 1479, 1481, 1494, 1499, 1502, 1510, 1519, 1536, 1538, 1630, 1690, 2970, 3021, 3031, 3035, 3038, 3054, 3060, 3063, 3073, 3079, 3079, 3090, 3095, 3101, 3115, 3144, 3183, 3676
Zero-point energy: 803.2 kJ/mol
Entropy at 298.15 K (vibrations below 60 cm^-1 counted as 60): 538.9 J/(mol K)
Rotational constants (GHz): 1.014, 0.183, 0.170

COc1nnc(/N=C\[C@H]2CC[C@H]3OCC[C@@H]3C2)[nH]1, C12H18N4O2:

Harmonic vibrations (cm^-1): 18, 50, 63, 72, 83, 116, 130, 163, 186, 206, 221, 264, 302, 335, 348, 366, 371, 436, 470, 507, 515, 539, 569, 630, 676, 685, 694, 716, 752, 752, 813, 828, 871, 890, 917, 929, 949, 970, 992, 1009, 1018, 1026, 1036, 1069, 1075, 1106, 1111, 1117, 1137, 1150, 1166, 1185, 1190, 1203, 1218, 1220, 1233, 1256, 1265, 1286, 1307, 1323, 1327, 1346, 1358, 1377, 1378, 1391, 1416, 1419, 1429, 1436, 1470, 1490, 1494, 1499, 1504, 1507, 1510, 1520, 1532, 1534, 1630, 1687, 2927, 3008, 3033, 3033, 3041, 3042, 3056, 3063, 3075, 3077, 3091, 3095, 3107, 3109, 3120, 3145, 3183, 3677
Zero-point energy: 802.9 kJ/mol
Entropy at 298.15 K (vibrations below 60 cm^-1 counted as 60): 538.3 J/(mol K)
Rotational constants (GHz): 1.212, 0.167, 0.158

COc1nnc(N[C@H](OC)c2nc[nH]n2)n1[P@@](CF)CSC, C10H17FN7O2PS:

Harmonic vibrations (cm^-1): 24, 25, 34, 42, 44, 55, 60, 68, 80, 98, 103, 122, 141, 151, 155, 174, 182, 204, 213, 224, 241, 267, 275, 313, 323, 332, 356, 373, 414, 447, 487, 551, 575, 615, 662, 674, 680, 685, 719, 725, 740, 756, 764, 786, 796, 812, 875, 882, 904, 972, 973, 990, 998, 1008, 1013, 1044, 1050, 1097, 1104, 1122, 1140, 1161, 1183, 1186, 1189, 1191, 1193, 1232, 1238, 1239, 1288, 1299, 1330, 1362, 1367, 1374, 1403, 1416, 1422, 1472, 1478, 1480, 1484, 1491, 1493, 1495, 1502, 1508, 1512, 1517, 1549, 1577, 1591, 1664, 3011, 3042, 3046, 3061, 3064, 3075, 3080, 3110, 3137, 3138, 3143, 3145, 3149, 3179, 3271, 3547, 3678
Zero-point energy: 786.5 kJ/mol
Entropy at 298.15 K (vibrations below 60 cm^-1 counted as 60): 698.6 J/(mol K)
Rotational constants (GHz): 0.357, 0.149, 0.137

COc1nnc(NN)c([N+](=O)[O-])n1, C4H6N6O3:

Harmonic vibrations (cm^-1): 30, 75, 94, 140, 178, 191, 199, 213, 227, 301, 359, 380, 416, 430, 472, 545, 597, 622, 692, 701, 773, 805, 815, 850, 950, 988, 1094, 1111, 1167, 1187, 1213, 1225, 1321, 1358, 1363, 1407, 1438, 1488, 1498, 1508, 1524, 1552, 1614, 1660, 1709, 3062, 3144, 3182, 3468, 3547, 3652
Zero-point energy: 350.1 kJ/mol
Entropy at 298.15 K (vibrations below 60 cm^-1 counted as 60): 451.8 J/(mol K)
Rotational constants (GHz): 1.173, 0.640, 0.420